## Computed heats of reaction (gas phase, 298.15 K, ±3 kJ/mol)

| reaction | reaction enthalpy (kJ/mol) |
| --- | --- |
| COC(=O)c1cnccn1 + ClCl ⇌ COC(=O)c1cnc(Cl)cn1 + Cl | -124.7 |
| COc1cnc(-c2ccccc2)cn1 + ClCl ⇌ COc1cnc(-c2ccc(Cl)cc2)cn1 + Cl | -123.4 |
| COc1cnc(Br)cn1 + O[N+](=O)[O-] ⇌ COc1cnc(Br)c([N+](=O)[O-])n1 + O | -91.7 |